Computed forces (eV/Å, ±0.009) and positions (Å), a distorted molecule. Atoms in the order of the SMILES, hydrogens last

# CC(C)(C)/C=N/C(=O)CO

Energy above the relaxed shape: 0.148 eV

23
forces, positions
C -0.024 0.015 0.017 0.019 -2.432 -0.709
C -0.030 0.029 0.056 0.584 -1.007 -0.761
C -0.006 0.019 0.022 0.728 -0.574 -2.223
C -2.221 2.194 1.527 1.926 -0.942 -0.049
C -0.038 0.009 -0.006 -0.429 -0.113 -0.115
N 0.009 -0.001 0.000 -0.185 0.598 0.913
C 0.010 0.006 -0.009 -1.262 1.333 1.436
O -0.016 -0.008 0.009 -2.364 0.876 1.639
C -0.009 -0.004 0.012 -0.918 2.750 1.813
O 0.029 0.030 -0.005 -2.043 3.437 2.279
H 0.003 0.003 -0.014 -0.084 -2.772 0.321
H 0.011 -0.004 -0.001 -0.960 -2.487 -1.188
H 0.010 -0.012 -0.004 0.690 -3.112 -1.232
H 0.014 -0.008 -0.016 1.412 -1.246 -2.739
H -0.002 -0.002 -0.006 -0.232 -0.606 -2.740
H 0.001 -0.008 -0.003 1.124 0.439 -2.293
H -0.050 0.042 0.029 1.827 -1.223 0.998
H 2.375 -2.313 -1.639 2.572 -1.569 -0.491
H -0.050 0.033 0.038 2.337 0.065 -0.085
H 0.005 0.005 0.004 -1.424 -0.100 -0.575
H -0.003 0.000 -0.007 -0.131 2.707 2.572
H 0.002 0.004 -0.004 -0.495 3.250 0.937
H -0.022 -0.028 0.000 -2.749 2.782 2.333